Reaction thermochemistry (computed, isolated molecules, 298.15 K, from a machine-learned potential, ±0.03 eV)

reaction: type | heat of reaction (eV) | Gibbs energy of reaction (eV)
NC(N)C(=O)OCF + chlorine, ClCl = NC(N)(Cl)C(=O)OCF + hydrogen chloride, Cl: chlorination of a saturated carbon | -1.460 | -1.424
NC(N)C(=O)OCF + methane, C = CC(=O)OCF + NCN: exchange of groups with methane | 0.154 | 0.059